Proton affinities of CP(C)C1CCN=N1, calculated (isolated molecules, 298.15 K, ±0.5 kcal/mol)

ion formed         atom  proton affinity (kcal/mol)
C[PH+](C)C1CCN=N1  P     224.0